Computed effects of one substituent (isolated molecules, 298.15 K, ±2 kJ/mol)

Bond dissociation enthalpy

| substituent | molecule | product | bond dissociation enthalpy (kJ/mol) |
| --- | --- | --- | --- |
| amino | NCC(=O)Cc1ccc(F)cc1 | [CH2]N + O=[C]Cc1ccc(F)cc1 | 325.5 |
| acetoxy | CC(=O)OCC(=O)Cc1ccc(F)cc1 | [CH2]OC(C)=O + O=[C]Cc1ccc(F)cc1 | 345.4 |
| silyl | O=C(C[SiH3])Cc1ccc(F)cc1 | O=[C]Cc1ccc(F)cc1 + [CH2][SiH3] | 351.3 |
| H | CC(=O)Cc1ccc(F)cc1 | [CH3] + O=[C]Cc1ccc(F)cc1 | 355.5 |
| isopropyl | CC(C)CC(=O)Cc1ccc(F)cc1 | [CH2]C(C)C + O=[C]Cc1ccc(F)cc1 | 357.0 |
| cyanomethyl | N#CCCC(=O)Cc1ccc(F)cc1 | [CH2]CC#N + O=[C]Cc1ccc(F)cc1 | 358.4 |
| 2-oxopropyl | CC(=O)CCC(=O)Cc1ccc(F)cc1 | [CH2]CC(C)=O + O=[C]Cc1ccc(F)cc1 | 362.7 |

| substituent | molecule | product | bond dissociation enthalpy (kJ/mol) |
| --- | --- | --- | --- |
| vinyl | C=CCCCCCC(C)=O | [CH2]C=C + [CH2]CCCC(C)=O | 311.5 |
| phenyl | CC(=O)CCCCCc1ccccc1 | [CH2]CCCC(C)=O + [CH2]c1ccccc1 | 323.1 |
| ethynyl | C#CCCCCCC(C)=O | C#C[CH2] + [CH2]CCCC(C)=O | 329.3 |
| dimethylamino | CC(=O)CCCCCN(C)C | [CH2]CCCC(C)=O + [CH2]N(C)C | 339.4 |
| methylthio | CSCCCCCC(C)=O | [CH2]SC + [CH2]CCCC(C)=O | 340.9 |
| formyl | CC(=O)CCCCCC=O | [CH2]CCCC(C)=O + [CH2]C=O | 345.1 |
| amino | CC(=O)CCCCCN | [CH2]CCCC(C)=O + [CH2]N | 345.2 |
| cyano | CC(=O)CCCCCC#N | [CH2]CCCC(C)=O + [CH2]C#N | 349.4 |
| mercapto | CC(=O)CCCCCS | [CH2]CCCC(C)=O + [CH2]S | 352.3 |
| acetyl | CC(=O)CCCCCC(C)=O | [CH2]C(C)=O + [CH2]CCCC(C)=O | 354.7 |
| acetamido | CC(=O)CCCCCNC(C)=O | [CH2]CCCC(C)=O + [CH2]NC(C)=O | 355.7 |
| cyclopropyl | CC(=O)CCCCCC1CC1 | [CH2]CCCC(C)=O + [CH2]C1CC1 | 359.8 |
| methoxycarbonyl | COC(=O)CCCCCC(C)=O | [CH2]C(=O)OC + [CH2]CCCC(C)=O | 360.2 |
| methoxy | COCCCCCC(C)=O | [CH2]OC + [CH2]CCCC(C)=O | 360.3 |
| carboxy | CC(=O)CCCCCC(=O)O | [CH2]CCCC(C)=O + [CH2]C(=O)O | 362.4 |
| hydroxy | CC(=O)CCCCCO | [CH2]CCCC(C)=O + [CH2]O | 366.7 |
| ethyl | CCCCCCCC(C)=O | [CH2]CC + [CH2]CCCC(C)=O | 368.7 |
| methyl | CCCCCCC(C)=O | [CH2]C + [CH2]CCCC(C)=O | 369.6 |
| isopropyl | CC(=O)CCCCCC(C)C | [CH2]CCCC(C)=O + [CH2]C(C)C | 369.9 |
| tert-butyl | CC(=O)CCCCCC(C)(C)C | [CH2]CCCC(C)=O + [CH2]C(C)(C)C | 370.8 |
| aminomethyl | CC(=O)CCCCCCN | [CH2]CCCC(C)=O + [CH2]CN | 371.0 |
| carbamoyl | CC(=O)CCCCCC(N)=O | [CH2]CCCC(C)=O + [CH2]C(N)=O | 371.1 |
| chloro | CC(=O)CCCCCCl | [CH2]CCCC(C)=O + [CH2]Cl | 371.7 |
| hydroxymethyl | CC(=O)CCCCCCO | [CH2]CCCC(C)=O + [CH2]CO | 371.9 |
| acetoxy | CC(=O)CCCCCOC(C)=O | [CH2]CCCC(C)=O + [CH2]OC(C)=O | 373.7 |
| H | CCCCCC(C)=O | [CH3] + [CH2]CCCC(C)=O | 373.7 |
| benzyl | CC(=O)CCCCCCc1ccccc1 | [CH2]CCCC(C)=O + [CH2]Cc1ccccc1 | 376.7 |
| bromo | CC(=O)CCCCCBr | [CH2]CCCC(C)=O + [CH2]Br | 376.9 |
| nitro | CC(=O)CCCCC[N+](=O)[O-] | [CH2]CCCC(C)=O + [CH2][N+](=O)[O-] | 382.5 |
| fluoro | CC(=O)CCCCCF | [CH2]CCCC(C)=O + [CH2]F | 385.3 |
| trifluoromethyl | CC(=O)CCCCCC(F)(F)F | [CH2]CCCC(C)=O + [CH2]C(F)(F)F | 388.2 |
| methylsulfonyl | CC(=O)CCCCCS(C)(=O)=O | [CH2]CCCC(C)=O + [CH2]S(C)(=O)=O | 392.5 |

Proton affinity

| substituent | molecule | product | proton affinity (kJ/mol) |
| --- | --- | --- | --- |
| nitro | N#Cc1c[nH]c([N+](=O)[O-])n1 | N#Cc1c[nH]c([N+](=O)[O-])[nH+]1 | 812.6 |
| cyano | N#Cc1c[nH]c(C#N)n1 | N#Cc1c[nH]c(C#N)[nH+]1 | 821.3 |
| trifluoromethyl | N#Cc1c[nH]c(C(F)(F)F)n1 | N#Cc1c[nH]c(C(F)(F)F)[nH+]1 | 836.3 |
| fluoro | N#Cc1c[nH]c(F)n1 | N#Cc1c[nH]c(F)[nH+]1 | 840.1 |
| formyl | N#Cc1c[nH]c(C=O)n1 | N#Cc1c[nH]c(C=O)[nH+]1 | 841.5 |
| carbamoyl | N#Cc1c[nH]c(C(N)=O)n1 | N#Cc1c[nH]c(C(N)=O)[nH+]1 | 845.7 |
| methylsulfonyl | CS(=O)(=O)c1nc(C#N)c[nH]1 | CS(=O)(=O)c1[nH]cc(C#N)[nH+]1 | 852.4 |
| carboxy | N#Cc1c[nH]c(C(=O)O)n1 | N#Cc1c[nH]c(C(=O)O)[nH+]1 | 857.6 |
| acetyl | CC(=O)c1nc(C#N)c[nH]1 | CC(=O)c1[nH]cc(C#N)[nH+]1 | 857.9 |
| chloro | N#Cc1c[nH]c(Cl)n1 | N#Cc1c[nH]c(Cl)[nH+]1 | 860.7 |
| hydroxy | N#Cc1c[nH]c(O)n1 | N#Cc1c[nH]c(O)[nH+]1 | 864.7 |
| bromo | N#Cc1c[nH]c(Br)n1 | N#Cc1c[nH]c(Br)[nH+]1 | 867.2 |
| H | N#Cc1c[nH]cn1 | N#Cc1c[nH]c[nH+]1 | 879.3 |
| methoxycarbonyl | COC(=O)c1nc(C#N)c[nH]1 | COC(=O)c1[nH]cc(C#N)[nH+]1 | 879.6 |
| ethynyl | C#Cc1nc(C#N)c[nH]1 | C#Cc1[nH]cc(C#N)[nH+]1 | 884.4 |
| methoxy | COc1nc(C#N)c[nH]1 | COc1[nH]cc(C#N)[nH+]1 | 886.9 |
| acetamido | CC(=O)Nc1nc(C#N)c[nH]1 | CC(=O)Nc1[nH]cc(C#N)[nH+]1 | 893.0 |
| acetoxy | CC(=O)Oc1nc(C#N)c[nH]1 | CC(=O)Oc1[nH]cc(C#N)[nH+]1 | 894.1 |
| methylthio | CSc1nc(C#N)c[nH]1 | CSc1[nH]cc(C#N)[nH+]1 | 896.5 |
| vinyl | C=Cc1nc(C#N)c[nH]1 | C=Cc1[nH]cc(C#N)[nH+]1 | 899.0 |
| hydroxymethyl | N#Cc1c[nH]c(CO)n1 | N#Cc1c[nH]c(CO)[nH+]1 | 900.1 |
| methyl | Cc1nc(C#N)c[nH]1 | Cc1[nH]cc(C#N)[nH+]1 | 902.9 |
| amino | N#Cc1c[nH]c(N)n1 | N#Cc1c[nH]c(N)[nH+]1 | 908.2 |
| ethyl | CCc1nc(C#N)c[nH]1 | CCc1[nH]cc(C#N)[nH+]1 | 909.4 |
| cyclopropyl | N#Cc1c[nH]c(C2CC2)n1 | N#Cc1c[nH]c(C2CC2)[nH+]1 | 911.2 |
| isopropyl | CC(C)c1nc(C#N)c[nH]1 | CC(C)c1[nH]cc(C#N)[nH+]1 | 914.0 |
| phenyl | N#Cc1c[nH]c(-c2ccccc2)n1 | N#Cc1c[nH]c(-c2ccccc2)[nH+]1 | 914.8 |
| aminomethyl | N#Cc1c[nH]c(CN)n1 | N#Cc1c[nH]c(CN)[nH+]1 | 914.9 |
| tert-butyl | CC(C)(C)c1nc(C#N)c[nH]1 | CC(C)(C)c1[nH]cc(C#N)[nH+]1 | 921.0 |
| benzyl | N#Cc1c[nH]c(Cc2ccccc2)n1 | N#Cc1c[nH]c(Cc2ccccc2)[nH+]1 | 921.3 |
| dimethylamino | CN(C)c1nc(C#N)c[nH]1 | CN(C)c1[nH]cc(C#N)[nH+]1 | 935.8 |